Conformers of O=C(O)C[C@H](c1nnns1)[C@@H]1OCC[C@H](Cl)[C@@H]1NC1CCCCC1 (computed, isolated molecules, atoms numbered as in the SMILES, hydrogens last, from a machine-learned potential, ±0.4 kJ/mol)

conformer	shape	energy above the lowest (kJ/mol)
1	O1-C2-O3-H25 -1°; O1-C2-C4-C5 31°; C2-C4-C5-C6 -158°; C4-C5-C6-N7 -97°; C4-C5-C11-O12 -34°; C5 on C11 equatorial; Cl16 on C15 equatorial; N18 on C17 axial; N18 on C19 equatorial	0.0
2	O1-C2-O3-H25 -1°; O1-C2-C4-C5 -6°; C2-C4-C5-C6 70°; C4-C5-C6-N7 111°; C4-C5-C11-O12 -52°; C5 on C11 equatorial; Cl16 on C15 equatorial; N18 on C17 axial; N18 on C19 equatorial	6.8
3	O1-C2-O3-H25 1°; O1-C2-C4-C5 -12°; C2-C4-C5-C6 -70°; C4-C5-C6-N7 -16°; C4-C5-C11-O12 41°; C5 on C11 equatorial; Cl16 on C15 equatorial; N18 on C17 axial; N18 on C19 equatorial	10.9
4	O1-C2-O3-H25 1°; O1-C2-C4-C5 140°; C2-C4-C5-C6 -63°; C4-C5-C6-N7 -92°; C4-C5-C11-O12 -58°	14.6
5	O1-C2-O3-H25 -2°; O1-C2-C4-C5 161°; C2-C4-C5-C6 -61°; C4-C5-C6-N7 -17°; C4-C5-C11-O12 42°; C5 on C11 equatorial; Cl16 on C15 equatorial; N18 on C17 axial; N18 on C19 equatorial	19.7